# Calculated geometry and vibrations of CN(C)CNS(=O)(=O)c1cccc(C(N)=O)c1, C10H15N3O3S (gas phase, Å, at the energy minimum)

32
CN(C)CNS(=O)(=O)c1cccc(C(N)=O)c1 C10H15N3O3S
C 1.6078 1.9068 -0.8594
H -1.1260 -2.7755 1.0337
N -0.6847 -1.6039 -0.6298
C 0.7199 1.2774 1.7114
O 1.1324 0.6623 3.9658
H -1.2964 0.8395 4.3264
H -1.1797 0.8641 0.7558
H 1.3135 -1.1799 -1.0840
H 1.0625 -2.1559 0.3562
C -1.2046 -1.3325 -1.9540
H 1.9255 2.1703 -1.8582
H 0.2520 -0.3103 -3.1076
H 0.8851 -2.9009 -1.2477
C 2.4848 1.9783 0.2193
C 0.7143 -1.9849 -0.6606
H 2.7129 1.6897 2.3450
C -0.1595 1.1955 0.6368
N -0.6076 -0.1821 -2.5983
S -0.7980 1.3273 -2.0149
H -2.5254 -2.3032 0.0638
H -1.6605 1.4287 2.7539
H 3.5067 2.2909 0.0609
C 0.2963 1.5015 -0.6399
C 2.0461 1.6544 1.4955
C 0.3118 0.9449 3.1132
O -0.3126 2.1966 -3.0355
H -2.2732 -1.1484 -1.8655
C -1.4865 -2.6259 0.0178
H -1.0530 -2.1785 -2.6416
O -2.1320 1.3973 -1.5155
N -1.0276 0.9484 3.3649
H -1.4445 -3.5920 -0.5080

Harmonic vibrations (cm^-1): 27, 38, 52, 58, 78, 118, 120, 161, 209, 230, 240, 248, 268, 296, 328, 346, 364, 369, 386, 407, 419, 422, 453, 475, 523, 544, 575, 606, 627, 635, 697, 706, 761, 811, 831, 854, 870, 922, 964, 1012, 1015, 1046, 1062, 1072, 1090, 1106, 1116, 1128, 1139, 1161, 1182, 1190, 1205, 1248, 1311, 1314, 1328, 1343, 1388, 1396, 1420, 1443, 1449, 1458, 1475, 1494, 1495, 1506, 1509, 1514, 1520, 1624, 1629, 1649, 1758, 2942, 2947, 2954, 3080, 3082, 3113, 3125, 3129, 3194, 3208, 3215, 3220, 3600, 3612, 3732
Zero-point energy: 7.004 eV
Entropy at 298.15 K (vibrations below 60 cm^-1 counted as 60): 554.2 J/(mol K)
Rotational constants (GHz): 0.577, 0.343, 0.277